## Conformers, calculated (gas phase, atoms numbered as in the SMILES, hydrogens last, ±0.1 kcal/mol)

### CC(=O)c1cc(CO)cc(C(N)=O)c1

conformer: shape | ΔE (kcal/mol)
1: C1-C2-C4-C5 -1°; C5-C6-C7-O8 42°; C6-C7-O8-H21 64°; C9-C10-C11-N12 -168°; C10-C11-N12-H23 174° | 0.00
2: C1-C2-C4-C5 179°; C5-C6-C7-O8 132°; C6-C7-O8-H21 -63°; C9-C10-C11-N12 15°; C10-C11-N12-H23 173° | 0.10
3: C1-C2-C4-C5 179°; C5-C6-C7-O8 -148°; C6-C7-O8-H21 66°; C9-C10-C11-N12 13°; C10-C11-N12-H23 18° | 0.15
4: C1-C2-C4-C5 -179°; C5-C6-C7-O8 -166°; C6-C7-O8-H21 -174°; C9-C10-C11-N12 -16°; C10-C11-N12-H23 -173° | 0.33
5: C1-C2-C4-C5 178°; C5-C6-C7-O8 50°; C6-C7-O8-H21 60°; C9-C10-C11-N12 162°; C10-C11-N12-H23 -172° | 1.49

### CC(=O)c1cc(F)cc(Br)c1

conformer: shape; ΔE (kcal/mol)
1: C1-C2-C4-C5 180°; 0.00
2: C1-C2-C4-C5 0°; 0.24

### CC(=O)c1cc(N)cc(C(N)=O)c1

conformer: shape | ΔE (kcal/mol)
1: C1-C2-C4-C5 -1°; C5-C6-N7-H18 28°; C8-C9-C10-N11 -165°; C9-C10-N11-H21 174° | 0.00
2: C1-C2-C4-C5 179°; C5-C6-N7-H18 -158°; C8-C9-C10-N11 159°; C9-C10-N11-H21 -172° | 0.12
3: C1-C2-C4-C5 -180°; C5-C6-N7-H18 -154°; C8-C9-C10-N11 21°; C9-C10-N11-H21 171° | 0.23
4: C1-C2-C4-C5 -176°; C5-C6-N7-H18 -159°; C8-C9-C10-N11 -161°; C9-C10-N11-H21 22° | 0.25
5: C1-C2-C4-C5 -3°; C5-C6-N7-H18 27°; C8-C9-C10-N11 -26°; C9-C10-N11-H21 -24° | 2.13

### CC(C)(C)c1cc(C=O)cc([N+](=O)[O-])c1

1: C1-C2-C5-C6 120°; C6-C7-C8-O9 0°; C10-C11-N12-O13 -1° | 0.00
2: C1-C2-C5-C6 0°; C6-C7-C8-O9 -180°; C10-C11-N12-O13 -179° | 0.71